A distorted molecule: calculated forces (eV/Å, ±0.009) and positions (Å); atoms in the order of the SMILES, hydrogens last

CSC[C@H](C=O)C1CCC1

Energy above the relaxed shape: 4.243 eV

atom Fx Fy Fz x y z
C1 -1.812 3.026 3.363 0.675 1.421 3.549
S2 -0.136 -0.199 0.768 1.732 1.312 2.117
C3 -4.999 0.180 1.209 0.872 0.022 1.274
C4 -1.403 0.236 2.696 0.161 0.446 -0.013
C5 4.253 -1.107 -8.086 -1.065 1.385 0.371
O6 -2.965 0.740 6.089 -1.569 1.582 1.365
C7 3.064 5.573 -4.872 -0.409 -0.783 -0.749
C8 -6.574 1.680 0.749 -0.749 -0.372 -2.283
C9 -3.593 -4.983 3.715 -0.113 -1.544 -2.870
C10 3.375 2.308 -3.457 0.588 -1.625 -1.437
H11 0.895 0.648 -1.482 0.511 0.559 4.285
H12 3.117 -0.636 0.260 -0.474 1.780 3.323
H13 -1.679 -2.364 -2.092 1.226 2.312 4.278
H14 2.467 1.205 -1.293 -0.036 -0.447 1.962
H15 2.466 -2.573 -0.338 1.431 -0.766 0.984
H16 -0.333 -0.235 -0.698 0.874 1.068 -0.556
H17 -0.480 0.097 0.487 -1.359 1.884 -0.601
H18 -2.929 -1.915 1.883 -1.198 -1.213 -0.323
H19 1.687 1.727 0.127 -0.485 0.544 -2.704
H20 2.688 -1.399 0.364 -1.977 -0.117 -2.474
H21 1.701 0.337 -1.526 0.212 -1.617 -3.848
H22 1.325 1.947 -0.303 -0.893 -2.468 -2.814
H23 1.183 -3.239 0.811 0.803 -2.459 -0.911
H24 -1.317 -1.054 1.625 1.545 -1.011 -1.739